**Calculated enthalpies of isomers (gas phase, 298.15 K)**

C6H12N2O2 (±0.5 kcal/mol):

isomer                      relative enthalpy (kcal/mol)
CC(=O)CNC(=O)[C@@H](C)N     0.0
CC(=O)CNC(=O)CCN            1.7
CC(=O)N[C@@H]1C[C@H](N)CO1  6.8
CN(C)[C@@H](O)/C=C\C(N)=O   22.2
C/N=C(/CCN)C(=O)OC          27.4

C8H11ClO4 (±0.2 kcal/mol):

isomer                                     relative enthalpy (kcal/mol)
COC(=O)[C@@]1(C(C)=O)[C@@H](Cl)[C@@]1(C)O  0.0
COC(=O)[C@@]1(C(C)=O)[C@H](Cl)[C@]1(C)O    0.0
COC(=O)[C@@]1(C(C)=O)[C@@H](Cl)[C@]1(C)O   0.9
COC(=O)[C@@]1(C(C)=O)[C@H](Cl)[C@@]1(C)O   1.1

C7H12OS2 (±0.2 kcal/mol):

isomer                    relative enthalpy (kcal/mol)
C1C[C@@H]2OCSC[C@H]2CS1   0.0
C1C[C@@H]2OCSC[C@@H]2CS1  1.2

C12H16FN3O3S (±0.3 kcal/mol):

isomer                                             relative enthalpy (kcal/mol)
N[C@@H](C(=O)O[C@@H]1CCCS[C@@H]1F)c1ccn(/C=N/O)c1  0.0
N[C@@H](C(=O)O[C@H]1CCCS[C@@H]1F)c1ccn(/C=N\O)c1   1.4
N[C@@H](C(=O)O[C@@H]1CCCS[C@@H]1F)c1ccn(/C=N\O)c1  2.2
N[C@@H](C(=O)O[C@H]1CCCS[C@@H]1F)c1ccn(/C=N/O)c1   2.6

C14H24N6O2S (±0.3 kcal/mol):

isomer                                                relative enthalpy (kcal/mol)
NCOC(=O)c1nnc(CS[C@@H]2CN[C@@H]3CCCCN[C@H]3C2)[nH]1   0.0
NCOC(=O)c1nnc(CS[C@@H]2CN[C@@H]3CCCCN[C@@H]3C2)[nH]1  1.6
NCOC(=O)c1nnc(CS[C@@H]2CN[C@H]3CCCCN[C@@H]3C2)[nH]1   2.0
NCOC(=O)c1nnc(CS[C@@H]2CN[C@H]3CCCCN[C@H]3C2)[nH]1    3.0

C6H6ClF3O3 (±0.2 kcal/mol):

isomer                             relative enthalpy (kcal/mol)
O=C1OC[C@@H](OC(F)(F)F)[C@H]1CCl   0.0
O=C1OC[C@@H](OC(F)(F)F)[C@@H]1CCl  0.3

C4H6F3N (±0.18 kcal/mol):

isomer                    relative enthalpy (kcal/mol)
C[C@@H]1N[C@H]1C(F)(F)F   0.0
C[C@@H]1N[C@@H]1C(F)(F)F  2.1

C10H16S (±0.2 kcal/mol):

isomer                        relative enthalpy (kcal/mol)
C=CC[C@@H](C=C)C[C@@H](S)C=C  0.0
C=CC[C@@H](C=C)C[C@H](S)C=C   0.8